Conformers, computed (gas phase, atoms numbered as in the SMILES, hydrogens last, from a machine-learned potential, ±0.4 kJ/mol):

**CO[C@@](O)(C[SiH3])[S@@](C)=O**

conformer: shape | relative energy (kJ/mol)
1: C1-O2-C3-O4 38°; O2-C3-O4-H13 -89°; O2-C3-C5-Si6 -64°; O2-C3-S7-C8 -27°; hydrogen bond O4-H···O9 1.96 Å | 0.00
2: C1-O2-C3-O4 -58°; O2-C3-O4-H13 -146°; O2-C3-C5-Si6 41°; O2-C3-S7-C8 45°; hydrogen bond O4-H···O9 1.92 Å | 1.96
3: C1-O2-C3-O4 -65°; O2-C3-O4-H13 -148°; O2-C3-C5-Si6 170°; O2-C3-S7-C8 47°; hydrogen bond O4-H···O9 1.97 Å | 2.31
4: C1-O2-C3-O4 34°; O2-C3-O4-H13 -94°; O2-C3-C5-Si6 47°; O2-C3-S7-C8 -19°; hydrogen bond O4-H···O9 1.84 Å | 3.89
5: C1-O2-C3-O4 -57°; O2-C3-O4-H13 -91°; O2-C3-C5-Si6 44°; O2-C3-S7-C8 -9°; hydrogen bond O4-H···O9 1.81 Å | 4.96

**CO[C@@](O)(C[Si](C)(C)C)C(C)=O**

1: C1-O2-C3-O4 54°; O2-C3-O4-H16 -113°; O2-C3-C5-Si6 -76°; C3-C5-Si6-C7 160°; O2-C3-C10-C11 -60°; hydrogen bond O4-H···O12 1.95 Å | 0.00
2: C1-O2-C3-O4 53°; O2-C3-O4-H16 -116°; O2-C3-C5-Si6 175°; C3-C5-Si6-C7 -72°; O2-C3-C10-C11 -53°; hydrogen bond O4-H···O12 1.96 Å | 3.76
3: C1-O2-C3-O4 -59°; O2-C3-O4-H16 -99°; O2-C3-C5-Si6 168°; C3-C5-Si6-C7 170°; O2-C3-C10-C11 -56°; hydrogen bond O4-H···O12 2.01 Å | 5.03
4: C1-O2-C3-O4 61°; O2-C3-O4-H16 64°; O2-C3-C5-Si6 -48°; C3-C5-Si6-C7 -159°; O2-C3-C10-C11 151° | 13.83

**CO[C@@](O)(Cc1ccc(C#N)cc1)C(C)=O**

1: C1-O2-C3-O4 52°; O2-C3-O4-H20 -114°; O2-C3-C5-C6 -67°; C3-C5-C6-C7 -88°; O2-C3-C14-C15 -58°; hydrogen bond O4-H···O16 1.95 Å | 0.00
2: C1-O2-C3-O4 57°; O2-C3-O4-H20 -124°; O2-C3-C5-C6 59°; C3-C5-C6-C7 112°; O2-C3-C14-C15 -49°; hydrogen bond O4-H···O16 1.94 Å | 1.78
3: C1-O2-C3-O4 -57°; O2-C3-O4-H20 -101°; O2-C3-C5-C6 163°; C3-C5-C6-C7 67°; O2-C3-C14-C15 -58°; hydrogen bond O4-H···O16 1.96 Å | 1.79
4: C1-O2-C3-O4 -48°; O2-C3-O4-H20 -130°; O2-C3-C5-C6 60°; C3-C5-C6-C7 102°; O2-C3-C14-C15 -32°; hydrogen bond O4-H···O16 2.01 Å | 7.02
5: C1-O2-C3-O4 62°; O2-C3-O4-H20 62°; O2-C3-C5-C6 -66°; C3-C5-C6-C7 -94°; O2-C3-C14-C15 144° | 8.81

**CO[C@@](O)(Cc1ccc(C#N)cc1)C(F)(F)F**

1: C1-O2-C3-O4 50°; O2-C3-O4-H21 72°; O2-C3-C5-C6 -69°; C3-C5-C6-C7 83°; O2-C3-C14-F15 67° | 0.00
2: C1-O2-C3-O4 -53°; O2-C3-O4-H21 -60°; O2-C3-C5-C6 61°; C3-C5-C6-C7 -72°; O2-C3-C14-F15 70° | 5.27
3: C1-O2-C3-O4 -66°; O2-C3-O4-H21 -57°; O2-C3-C5-C6 172°; C3-C5-C6-C7 -107°; O2-C3-C14-F15 174° | 5.89
4: C1-O2-C3-O4 45°; O2-C3-O4-H21 -77°; O2-C3-C5-C6 -62°; C3-C5-C6-C7 91°; O2-C3-C14-F15 -168° | 6.51
5: C1-O2-C3-O4 -55°; O2-C3-O4-H21 -55°; O2-C3-C5-C6 -67°; C3-C5-C6-C7 114°; O2-C3-C14-F15 -58° | 7.37

**CO[C@@](O)(Cc1ccc(C)cc1)C(F)F**

1: C1-O2-C3-O4 56°; O2-C3-O4-H19 77°; O2-C3-C5-C6 -71°; C3-C5-C6-C7 82°; O2-C3-C13-F14 -171° | 0.00
2: C1-O2-C3-O4 -52°; O2-C3-O4-H19 -66°; O2-C3-C5-C6 62°; C3-C5-C6-C7 105°; O2-C3-C13-F14 71° | 0.42
3: C1-O2-C3-O4 52°; O2-C3-O4-H19 73°; O2-C3-C5-C6 -70°; C3-C5-C6-C7 82°; O2-C3-C13-F14 -55° | 3.67
4: C1-O2-C3-O4 -66°; O2-C3-O4-H19 -59°; O2-C3-C5-C6 167°; C3-C5-C6-C7 77°; O2-C3-C13-F14 60° | 3.74
5: C1-O2-C3-O4 47°; O2-C3-O4-H19 -86°; O2-C3-C5-C6 62°; C3-C5-C6-C7 102°; O2-C3-C13-F14 76° | 7.70

**CO[C@@](O)(Cc1ccc(C)cc1)C(N)=O**

1: C1-O2-C3-O4 54°; O2-C3-O4-H19 -127°; O2-C3-C5-C6 59°; C3-C5-C6-C7 106°; O2-C3-C13-N14 -43°; hydrogen bond O4-H···O15 1.95 Å | 0.00
2: C1-O2-C3-O4 52°; O2-C3-O4-H19 -126°; O2-C3-C5-C6 172°; C3-C5-C6-C7 -101°; O2-C3-C13-N14 -48°; hydrogen bond O4-H···O15 1.96 Å | 2.04
3: C1-O2-C3-O4 63°; O2-C3-O4-H19 71°; O2-C3-C5-C6 -68°; C3-C5-C6-C7 83°; O2-C3-C13-N14 129° | 6.55
4: C1-O2-C3-O4 -49°; O2-C3-O4-H19 -124°; O2-C3-C5-C6 58°; C3-C5-C6-C7 105°; O2-C3-C13-N14 -40°; hydrogen bond O4-H···O15 1.97 Å | 7.87
5: C1-O2-C3-O4 -56°; O2-C3-O4-H19 -115°; O2-C3-C5-C6 167°; C3-C5-C6-C7 -99°; O2-C3-C13-N14 -50°; hydrogen bond O4-H···O15 1.97 Å | 8.25